## Calculated geometry and vibrations of COCSCc1ccncc1, C8H11NOS (gas phase, Å, at the energy minimum)

22
C8H11NOS
H -0.751 0.615 1.572
H 1.311 -1.041 3.232
S 1.586 0.760 1.065
C -1.842 -0.209 -2.202
C -0.660 1.033 -0.526
O 0.615 -1.745 1.407
C -0.165 1.211 0.876
C 1.463 -0.985 0.596
H -2.438 -1.063 -2.497
H -0.574 2.417 -3.611
N -1.546 0.660 -3.169
H 0.265 2.813 -1.316
H 2.490 -1.361 0.616
C -1.429 -0.069 -0.880
C -0.342 1.944 -1.531
H 1.069 -1.054 -0.416
C 1.148 -1.979 2.698
H -0.218 2.255 1.181
C -0.806 1.718 -2.818
H 0.424 -2.585 3.233
H -1.697 -0.814 -0.142
H 2.096 -2.520 2.629

Frequencies (harmonic, cm-1): 32, 39, 74, 104, 133, 203, 212, 286, 335, 384, 392, 472, 493, 576, 677, 698, 731, 764, 833, 845, 869, 888, 935, 981, 992, 1004, 1008, 1092, 1103, 1133, 1166, 1185, 1216, 1236, 1244, 1267, 1283, 1314, 1346, 1370, 1446, 1468, 1472, 1484, 1498, 1521, 1531, 1611, 1647, 3011, 3026, 3069, 3081, 3123, 3128, 3151, 3170, 3172, 3190, 3193
Zero-point energy: 112.8 kcal/mol
Entropy at 298.15 K (vibrations below 60 cm^-1 counted as 60): 439.4 J/(mol K)
Rotational constants (GHz): 1.965, 0.568, 0.488